**Enthalpies of isomers of C5H7NO (calculated, gas phase, 298.15 K, machine-learned potential, ±0.7 kJ/mol)**

isomer: relative enthalpy (kJ/mol)
- N#C/C=C\CCO: 0.0
- N#C/C=C/CCO: 2.2